**Conformers (computed, gas phase, atoms numbered as in the SMILES, hydrogens last, from a machine-learned potential, ±0.004 eV)**

N#CCSCCCO:

conformer: shape, energy above the lowest (eV)
1: C2-C3-S4-C5 64°; C3-S4-C5-C6 -124°; S4-C5-C6-C7 73°; C5-C6-C7-O8 65°; C6-C7-O8-H17 -123°; hydrogen bond O8-H···N1 2.18 Å, 0.000
2: C2-C3-S4-C5 54°; C3-S4-C5-C6 58°; S4-C5-C6-C7 57°; C5-C6-C7-O8 -77°; C6-C7-O8-H17 70°, 0.007
3: C2-C3-S4-C5 52°; C3-S4-C5-C6 63°; S4-C5-C6-C7 176°; C5-C6-C7-O8 -62°; C6-C7-O8-H17 178°, 0.045
4: C2-C3-S4-C5 61°; C3-S4-C5-C6 174°; S4-C5-C6-C7 -67°; C5-C6-C7-O8 -59°; C6-C7-O8-H17 176°, 0.068
5: C2-C3-S4-C5 -60°; C3-S4-C5-C6 -178°; S4-C5-C6-C7 -178°; C5-C6-C7-O8 -62°; C6-C7-O8-H17 179°, 0.068

17
N#CCSCCCO conformer 1, 0.000 eV
N -0.231 -1.796 -1.951
C -0.517 -0.680 -2.052
C -0.845 0.741 -2.104
S -1.194 1.412 -0.459
C 0.423 1.196 0.355
C 0.309 0.391 1.642
C 0.054 -1.083 1.392
O 1.174 -1.653 0.732
H -0.030 1.282 -2.581
H -1.747 0.885 -2.696
H 0.826 2.188 0.544
H 1.088 0.683 -0.338
H -0.481 0.800 2.275
H 1.249 0.489 2.190
H -0.098 -1.595 2.344
H -0.853 -1.210 0.796
H 0.873 -2.049 -0.089

17
N#CCSCCCO conformer 2, 0.007 eV
N -2.690 0.833 -2.043
C -1.700 0.235 -2.021
C -0.436 -0.485 -1.927
S 0.915 0.598 -1.388
C 0.188 1.277 0.130
C -0.226 0.270 1.195
C 0.879 -0.655 1.679
O 1.170 -1.706 0.771
H -0.153 -0.864 -2.907
H -0.542 -1.326 -1.243
H 0.972 1.933 0.512
H -0.657 1.902 -0.157
H -0.597 0.846 2.047
H -1.065 -0.335 0.846
H 0.568 -1.141 2.602
H 1.783 -0.076 1.899
H 1.590 -1.304 0.004

17
N#CCSCCCO conformer 3, 0.045 eV
N 0.786 2.639 1.909
C 0.788 2.552 0.756
C 0.764 2.369 -0.692
S 1.655 0.877 -1.207
C 0.871 -0.355 -0.146
C -0.614 -0.555 -0.401
C -1.177 -1.662 0.466
O -0.500 -2.864 0.120
H -0.270 2.350 -1.030
H 1.265 3.204 -1.176
H 1.058 -0.088 0.896
H 1.415 -1.274 -0.356
H -0.777 -0.799 -1.451
H -1.166 0.360 -0.180
H -1.024 -1.423 1.522
H -2.251 -1.760 0.288
H -0.824 -3.570 0.680

17
N#CCSCCCO conformer 4, 0.068 eV
N 0.035 1.538 -3.743
C 0.055 0.515 -3.203
C 0.067 -0.754 -2.481
S 0.962 -0.648 -0.915
C -0.056 0.611 -0.102
C 0.405 0.800 1.336
C 0.145 -0.408 2.212
O -1.256 -0.652 2.196
H -0.958 -1.078 -2.307
H 0.570 -1.509 -3.082
H -1.096 0.286 -0.120
H 0.040 1.542 -0.658
H -0.130 1.653 1.754
H 1.470 1.038 1.362
H 0.689 -1.277 1.833
H 0.489 -0.201 3.228
H -1.431 -1.455 2.689

CC(C)(C)C(=O)n1nc(O)nc1N(O)C#N:

1: C1-C2-C5-O6 -2°; C2-C5-N7-N8 5°; N8-C9-O10-H26 -179°; N11-C12-N13-O14 -127°; C12-N13-O14-H27 -86°; hydrogen bond O14-H···O6 1.81 Å, 0.000
2: C1-C2-C5-O6 -3°; C2-C5-N7-N8 6°; N8-C9-O10-H26 0°; N11-C12-N13-O14 -127°; C12-N13-O14-H27 -87°; hydrogen bond O14-H···O6 1.82 Å, 0.046
3: C1-C2-C5-O6 -2°; C2-C5-N7-N8 3°; N8-C9-O10-H26 -179°; N11-C12-N13-O14 -130°; C12-N13-O14-H27 -72°; hydrogen bond O14-H···O6 1.76 Å, 0.124
4: C1-C2-C5-O6 -116°; C2-C5-N7-N8 -8°; N8-C9-O10-H26 -180°; N11-C12-N13-O14 -9°; C12-N13-O14-H27 34°, 0.204

C#C[C@H]1CCC(=O)[C@H](C=O)C1:

1: C6-C8-C9-O10 -129°, 0.000
2: C6-C8-C9-O10 -123°, 0.038
3: C6-C8-C9-O10 135°, 0.046
4: C6-C8-C9-O10 -129°, 0.127
5: C6-C8-C9-O10 -134°, 0.169